A molecule relaxed and distorted: computed positions (Å); atoms in the order of the SMILES, hydrogens last

COC(CC(C)=O)(OC)N(C)C

Relaxed:
atom x y z
C1 -1.50 1.51 1.56
O2 -0.13 1.32 1.23
C3 0.13 0.31 0.30
C4 -0.62 0.53 -1.03
C5 -1.92 -0.24 -1.17
C6 -1.82 -1.63 -1.74
O7 -2.99 0.26 -0.89
O8 -0.29 -0.94 0.78
C9 0.27 -1.32 2.04
N10 1.58 0.32 0.17
C11 2.10 -0.76 -0.66
C12 2.12 1.60 -0.26
H13 -2.07 1.91 0.72
H14 -1.96 0.57 1.87
H15 -1.51 2.21 2.39
H16 0.04 0.23 -1.85
H17 -0.83 1.59 -1.13
H18 -1.05 -2.19 -1.23
H19 -2.78 -2.13 -1.66
H20 -1.54 -1.55 -2.80
H21 1.34 -1.49 1.96
H22 0.10 -0.55 2.79
H23 -0.24 -2.23 2.32
H24 3.17 -0.81 -0.52
H25 1.66 -1.71 -0.36
H26 1.91 -0.61 -1.73
H27 3.21 1.55 -0.18
H28 1.87 1.83 -1.30
H29 1.75 2.39 0.38

3.96 eV higher:
atom x y z
C1 -1.48 1.49 1.54
O2 -0.06 1.26 1.18
C3 0.07 0.21 0.26
C4 -0.59 0.53 -1.07
C5 -2.05 -0.26 -1.21
C6 -1.85 -1.77 -1.81
O7 -3.02 0.32 -0.96
O8 -0.30 -1.00 0.77
C9 0.28 -1.29 2.01
N10 1.62 0.15 0.14
C11 2.03 -0.66 -0.68
C12 2.09 1.69 -0.29
H13 -2.13 1.91 0.78
H14 -2.01 0.56 1.89
H15 -1.54 2.29 2.34
H16 0.08 0.29 -1.79
H17 -0.84 1.57 -1.02
H18 -1.15 -2.16 -1.32
H19 -2.79 -2.22 -1.63
H20 -1.52 -1.56 -2.82
H21 1.33 -1.49 2.01
H22 0.05 -0.42 2.80
H23 -0.21 -2.24 2.23
H24 3.06 -0.87 -0.48
H25 1.64 -1.67 -0.38
H26 1.84 -0.53 -1.85
H27 3.24 1.54 -0.27
H28 1.80 1.83 -1.30
H29 1.77 2.45 0.38